A distorted molecule, calculated positions (bohr), relaxed positions (bohr), forces (hartree/bohr, ±0.00018) and work on the way back, half of force times distance (hartree). Atoms in the order of the SMILES, hydrogens last

C[C@H]1CCCO1:

16
positions, relaxed positions, forces, work
C -1.314 3.728 1.714 -1.362 3.428 1.541 0.1299 -0.0355 -0.0778 0.0089
C -0.498 1.000 1.297 -0.400 0.769 1.217 0.0364 -0.0879 0.0237 0.0110
C -1.926 -0.771 -0.688 -1.606 -0.733 -0.939 0.1565 0.0624 -0.0273 0.0297
C 0.513 -2.583 -1.268 0.547 -2.460 -1.870 -0.0458 -0.0317 -0.1823 0.0521
C 2.891 -1.690 -0.260 2.810 -1.617 -0.260 -0.0102 -0.0033 0.0486 0.0003
O 2.183 0.897 0.339 2.213 0.852 0.589 -0.0067 -0.0013 0.0212 0.0026
H -0.213 4.573 3.110 -0.335 4.395 3.038 0.0138 0.0193 0.0165 -0.0032
H -2.962 3.263 2.135 -3.363 3.409 2.028 -0.1594 -0.0087 0.0448 0.0289
H -1.147 4.352 -0.244 -1.118 4.478 -0.212 -0.0026 0.0209 0.0086 0.0014
H -0.564 -0.470 3.218 -0.612 -0.289 2.991 0.0044 0.0493 -0.0420 0.0091
H -2.372 0.209 -2.404 -2.200 0.561 -2.427 -0.0007 0.0093 -0.0072 0.0017
H -3.286 -1.889 -0.299 -3.261 -1.782 -0.311 -0.0998 -0.0689 0.0479 -0.0052
H 1.130 -2.186 -3.937 0.917 -2.160 -3.869 -0.0259 0.0018 0.0587 0.0048
H 0.191 -4.672 -2.075 0.136 -4.455 -1.594 0.0044 0.0387 0.0453 0.0150
H 4.652 -1.776 -1.474 4.582 -1.522 -1.291 -0.0262 0.0033 0.0202 0.0032
H 2.845 -3.086 1.406 3.050 -2.875 1.367 0.0318 0.0323 0.0013 0.0066

Sum of the work: 0.1669 hartree. Energy above the relaxed shape: 0.1848 hartree